Calculated bonds broken and formed (isolated molecules, 298.15 K, bond dissociation enthalpies in kJ/mol, machine-learned potential, ±1.6 kJ/mol)

ClCCl (dichloromethane) + N (ammonia) -> NCl + CCl (chloromethane)
Broken: Cl-C in ClCCl (dichloromethane) 330, N-H in N (ammonia) 449
Formed: Cl-N in NCl 256, C-H in CCl (chloromethane) 415
ΔH = 779 - 671 = 108 kJ/mol